Vibrations, computed (gas phase, harmonic):

O=[N+]([O-])[C@@H](F)C[SiH3], C2H6FNO2Si

Harmonic vibrations (cm^-1): 46, 65, 129, 145, 232, 317, 397, 505, 548, 605, 690, 721, 815, 853, 939, 944, 962, 970, 1010, 1164, 1225, 1240, 1344, 1389, 1410, 1453, 1637, 2257, 2273, 2286, 3055, 3112, 3130
Zero-point energy: 54.1 kcal/mol
Entropy at 298.15 K (vibrations below 60 cm^-1 counted as 60): 379.6 J/(mol K)
Rotational constants (GHz): 4.587, 1.185, 1.041

O=[N+]([O-])[C@@H](F)Cc1cccs1, C6H6FNO2S

Harmonic vibrations (cm^-1): 27, 60, 65, 100, 202, 254, 307, 356, 449, 505, 522, 567, 614, 653, 684, 714, 761, 819, 860, 870, 895, 920, 950, 994, 1066, 1100, 1147, 1192, 1248, 1298, 1324, 1370, 1382, 1402, 1408, 1469, 1479, 1578, 1640, 3072, 3122, 3130, 3210, 3229, 3258
Zero-point energy: 74.7 kcal/mol
Entropy at 298.15 K (vibrations below 60 cm^-1 counted as 60): 420.1 J/(mol K)
Rotational constants (GHz): 1.696, 0.744, 0.641

O=[N+]([O-])[C@@H](F)Cc1ccncc1, C7H7FN2O2

Harmonic vibrations (cm^-1): 31, 57, 68, 96, 200, 253, 314, 374, 383, 441, 498, 513, 605, 652, 678, 751, 780, 806, 864, 887, 902, 958, 983, 1005, 1008, 1015, 1094, 1108, 1150, 1233, 1238, 1246, 1279, 1325, 1366, 1376, 1391, 1404, 1448, 1477, 1533, 1614, 1639, 1650, 3074, 3124, 3134, 3176, 3177, 3195, 3199
Zero-point energy: 88.3 kcal/mol
Entropy at 298.15 K (vibrations below 60 cm^-1 counted as 60): 422.9 J/(mol K)
Rotational constants (GHz): 1.680, 0.699, 0.615